**Vibrations, computed (isolated molecules, harmonic)**

CC(=O)Nc1nc(C(C)C)co1, C8H12N2O2:

Frequencies (harmonic, cm-1): 32, 55, 79, 100, 129, 172, 215, 225, 265, 283, 313, 351, 421, 431, 485, 537, 563, 624, 647, 678, 745, 755, 801, 891, 910, 935, 978, 995, 1024, 1043, 1066, 1096, 1116, 1141, 1187, 1216, 1283, 1321, 1339, 1343, 1371, 1400, 1420, 1420, 1460, 1482, 1494, 1499, 1508, 1519, 1543, 1651, 1671, 1777, 3037, 3039, 3043, 3069, 3116, 3119, 3120, 3124, 3143, 3182, 3307, 3617
Zero-point energy: 520 kJ/mol
Entropy at 298.15 K (vibrations below 60 cm^-1 counted as 60): 461.4 J/(mol K)
Rotational constants (GHz): 1.785, 0.526, 0.446

C[S@@](=O)/C=C/[C@@H](O)C1CC1, C7H12O2S:

Frequencies (harmonic, cm-1): 42, 65, 84, 126, 158, 213, 224, 231, 280, 302, 315, 363, 430, 470, 511, 623, 695, 771, 789, 804, 841, 885, 926, 951, 953, 977, 989, 1014, 1052, 1082, 1116, 1135, 1142, 1170, 1190, 1203, 1220, 1274, 1303, 1320, 1329, 1402, 1436, 1454, 1472, 1474, 1517, 1689, 2968, 3044, 3140, 3150, 3151, 3160, 3165, 3172, 3199, 3231, 3245, 3838
Zero-point energy: 475 kJ/mol
Entropy at 298.15 K (vibrations below 60 cm^-1 counted as 60): 445.3 J/(mol K)
Rotational constants (GHz): 2.634, 0.499, 0.442

C[S@@](=O)/C=C/[C@H](O)C1CC1, C7H12O2S:

Frequencies (harmonic, cm-1): 42, 68, 82, 124, 163, 210, 230, 233, 275, 307, 322, 382, 391, 462, 520, 635, 693, 770, 791, 799, 841, 885, 926, 951, 953, 977, 987, 1018, 1052, 1082, 1116, 1135, 1141, 1172, 1188, 1203, 1220, 1271, 1302, 1320, 1329, 1401, 1437, 1454, 1472, 1474, 1517, 1687, 2965, 3044, 3139, 3150, 3151, 3160, 3165, 3169, 3200, 3231, 3245, 3837
Zero-point energy: 475 kJ/mol
Entropy at 298.15 K (vibrations below 60 cm^-1 counted as 60): 445.0 J/(mol K)
Rotational constants (GHz): 2.412, 0.505, 0.462

N[C@@H](CO)[C@H]1CC[C@@](CCO)(C(F)F)[C@H]1CCCc1cccnc1, C18H28F2N2O2:

Frequencies (harmonic, cm-1): 8, 22, 31, 45, 55, 74, 79, 83, 95, 103, 134, 136, 166, 177, 183, 222, 236, 253, 256, 268, 287, 315, 316, 342, 347, 361, 370, 397, 406, 420, 455, 475, 504, 517, 546, 554, 593, 614, 622, 646, 660, 681, 727, 759, 789, 807, 830, 840, 852, 872, 880, 902, 927, 940, 945, 963, 969, 986, 993, 1002, 1003, 1029, 1040, 1045, 1047, 1061, 1071, 1078, 1080, 1088, 1095, 1100, 1114, 1118, 1137, 1146, 1153, 1168, 1176, 1190, 1212, 1224, 1233, 1237, 1249, 1252, 1274, 1286, 1296, 1314, 1320, 1325, 1330, 1340, 1345, 1354, 1356, 1370, 1373, 1378, 1382, 1388, 1402, 1404, 1414, 1428, 1432, 1440, 1445, 1460, 1489, 1491, 1503, 1505, 1509, 1515, 1522, 1529, 1530, 1621, 1642, 1663, 2976, 2991, 3022, 3025, 3031, 3034, 3035, 3044, 3049, 3062, 3067, 3070, 3078, 3082, 3093, 3094, 3105, 3115, 3117, 3152, 3155, 3170, 3175, 3207, 3506, 3599, 3769, 3846
Zero-point energy: 1187 kJ/mol
Entropy at 298.15 K (vibrations below 60 cm^-1 counted as 60): 687.3 J/(mol K)
Rotational constants (GHz): 0.302, 0.140, 0.109

CC(C)CC(=O)C[C@@H](O)[N+](=O)[O-], C7H13NO4:

Frequencies (harmonic, cm-1): 20, 29, 49, 89, 98, 131, 223, 228, 260, 278, 294, 338, 353, 386, 424, 456, 477, 520, 610, 649, 667, 802, 816, 844, 870, 893, 934, 940, 979, 992, 1009, 1082, 1116, 1175, 1185, 1208, 1233, 1271, 1314, 1331, 1343, 1371, 1393, 1396, 1408, 1420, 1426, 1448, 1450, 1478, 1495, 1502, 1513, 1520, 1623, 1758, 3009, 3028, 3029, 3044, 3056, 3062, 3100, 3106, 3116, 3123, 3126, 3128, 3688
Zero-point energy: 543 kJ/mol
Entropy at 298.15 K (vibrations below 60 cm^-1 counted as 60): 477.3 J/(mol K)
Rotational constants (GHz): 1.827, 0.461, 0.426

CO[C@@H]1C[C@@]1(C[Si](C)(C)C)NCc1ccc(N)cn1, C14H25N3OSi:

Frequencies (harmonic, cm-1): 14, 25, 47, 54, 73, 88, 103, 123, 140, 156, 158, 166, 181, 185, 200, 206, 214, 237, 240, 261, 272, 297, 344, 353, 383, 411, 417, 432, 471, 488, 507, 541, 588, 620, 646, 653, 668, 674, 682, 703, 706, 734, 742, 774, 784, 811, 818, 833, 849, 858, 869, 869, 885, 914, 918, 973, 977, 1008, 1033, 1040, 1047, 1074, 1092, 1110, 1127, 1142, 1149, 1182, 1191, 1228, 1250, 1259, 1265, 1284, 1286, 1293, 1294, 1302, 1311, 1320, 1332, 1373, 1401, 1451, 1454, 1459, 1462, 1462, 1468, 1472, 1474, 1479, 1489, 1496, 1500, 1511, 1515, 1539, 1624, 1647, 1669, 3008, 3010, 3016, 3022, 3024, 3025, 3058, 3064, 3078, 3099, 3106, 3107, 3108, 3109, 3112, 3129, 3139, 3142, 3146, 3172, 3199, 3240, 3530, 3562, 3663
Zero-point energy: 986 kJ/mol
Entropy at 298.15 K (vibrations below 60 cm^-1 counted as 60): 646.2 J/(mol K)
Rotational constants (GHz): 0.611, 0.200, 0.188